Bonds broken and formed, calculated (gas phase, 298.15 K, bond dissociation enthalpies in kJ/mol, machine-learned potential, ±2 kJ/mol)

N#Cc1ccc(Cl)cc1 + OO (hydrogen peroxide) -> O (water) + N#Cc1ccc(Cl)cc1O: ΔH -288.0 kJ/mol
  broken: H-C in N#Cc1ccc(Cl)cc1 480.2, O-O in OO (hydrogen peroxide) 209.5
  formed: H-O in O (water) 496.4, C-O in N#Cc1ccc(Cl)cc1O 481.3

NC(=O)CCCO + C (methane) -> CO (methanol) + CCCC(N)=O: ΔH 31.6 kJ/mol
  broken: O-C in NC(=O)CCCO 403.0, C-H in C (methane) 438.0
  formed: O-C in CO (methanol) 384.1, C-H in CCCC(N)=O 425.3

COc1ccc(C=CC=NCl)cc1 + C (methane) -> CN=CC=Cc1ccc(OC)cc1 + Cl (hydrogen chloride): ΔH -75.4 kJ/mol
  broken: N-Cl in COc1ccc(C=CC=NCl)cc1 235.5, C-H in C (methane) 438.0
  formed: N-C in CN=CC=Cc1ccc(OC)cc1 317.8, Cl-H in Cl (hydrogen chloride) 431.1